Computed reaction enthalpies from bond strengths (gas phase, 298.15 K, bond dissociation enthalpies in kJ/mol, from a machine-learned potential, ±2 kJ/mol)

NCc1cccc(NC(=O)CCl)c1 + [H][H] (hydrogen) -> CC(=O)Nc1cccc(CN)c1 + Cl (hydrogen chloride); broken C-Cl in NCc1cccc(NC(=O)CCl)c1 333.8, H-H in [H][H] (hydrogen) 435.4; formed C-H in CC(=O)Nc1cccc(CN)c1 409.5, Cl-H in Cl (hydrogen chloride) 431.1; ΔH 769.2 - 840.6 = -71.4 kJ/mol

C#CC1COC(CO)C1 + OO (hydrogen peroxide) -> OCO + C#CC1COC(O)C1; broken C-C in C#CC1COC(CO)C1 354.4, O-O in OO (hydrogen peroxide) 209.5; formed C-O in OCO 412.8, C-O in C#CC1COC(O)C1 413.3; ΔH 563.9 - 826.1 = -262.2 kJ/mol